Reaction enthalpies from bond strengths, computed (isolated molecules, 298.15 K, bond dissociation enthalpies in kJ/mol, from a machine-learned potential, ±1.9 kJ/mol)

CN=CP(C)C + chloromethane (CCl) → CP(C)C + CN=CCl
Broken: P-C in CN=CP(C)C 297, C-Cl in chloromethane (CCl) 350
Formed: P-C in CP(C)C 311, C-Cl in CN=CCl 362
ΔH = 647 - 673 = -26 kJ/mol

CO[SiH2]S(C)=O + chloromethane (CCl) → methane (C) + CO[SiH2]S(=O)CCl
Broken: H-C in CO[SiH2]S(C)=O 404, C-Cl in chloromethane (CCl) 350
Formed: H-C in methane (C) 438, C-Cl in CO[SiH2]S(=O)CCl 321
ΔH = 754 - 759 = -5 kJ/mol